**Computed bonds broken and formed (gas phase, 298.15 K, bond dissociation enthalpies in kJ/mol, from a machine-learned potential, ±1.9 kJ/mol)**

CC#CNC(N)=O + Cl (hydrogen chloride) → NC(=O)NC#CCCl + [H][H] (hydrogen): ΔH 82 kJ/mol
  broken: C-H in CC#CNC(N)=O 375, Cl-H in Cl (hydrogen chloride) 431
  formed: C-Cl in NC(=O)NC#CCCl 289, H-H in [H][H] (hydrogen) 435